**Enthalpies of isomers, computed (isolated molecules, 298.15 K)**

C12H10ClFO (±1 kJ/mol):

isomer: enthalpy above the lowest of these (kJ/mol)
C=C/C=C(\CCl)C(=O)c1ccc(F)cc1: 0.0
C=C/C=C(/CCl)C(=O)c1ccc(F)cc1: 2.4

C5H5NO (±0.7 kJ/mol):

CC(=O)/C=C/C#N: 0.0
CC(=O)/C=C\C#N: 5.8

C12H16O3S (±1.1 kJ/mol):

C=C[C@@H](C[C@H](C=C)S(C)(=O)=O)c1ccco1: 0.0
C=C[C@H](C[C@H](C=C)S(C)(=O)=O)c1ccco1: 1.0

C11H17BrClF3N4OS (±1.3 kJ/mol):

C[C@@](C#N)(CCl)[C@@]1(NN)S[C@@](Br)(CN)CC[C@@H]1OC(F)(F)F: 0.0
C[C@@](C#N)(CCl)[C@@]1(NN)S[C@@](Br)(CN)CC[C@H]1OC(F)(F)F: 12.0
C[C@@](C#N)(CCl)[C@]1(NN)S[C@@](Br)(CN)CC[C@H]1OC(F)(F)F: 13.3
C[C@@](C#N)(CCl)[C@@]1(NN)S[C@](Br)(CN)CC[C@@H]1OC(F)(F)F: 18.4

C15H14OS (±3 kJ/mol):

CSc1cc(C=O)ccc1Cc1ccccc1: 0.0
S=C(COc1ccccc1)Cc1ccccc1: 76.8
C=C[C@@H](S/C=C\c1ccco1)c1ccccc1: 163.0

C13H20N2O (±1.1 kJ/mol):

CN(C)[C@@H]1CC[C@@H]([C@@H](O)c2ccccn2)C1: 0.0
CN(C)[C@@H]1CC[C@@H]([C@H](O)c2ccccn2)C1: 0.7
CN(C)[C@@H]1CC[C@H]([C@@H](O)c2ccccn2)C1: 2.5
CN(C)[C@@H]1CC[C@H]([C@H](O)c2ccccn2)C1: 2.6

C10H16BrNO (±1 kJ/mol):

C#C[C@@H]1CCCNCC[C@@]1(Br)OC: 0.0
C#C[C@@H]1CCCNCC[C@]1(Br)OC: 9.5

C5H8O3 (±0.8 kJ/mol):

OC(O)/C=C/[C@@H]1CO1: 0.0
OC(O)/C=C\[C@@H]1CO1: 8.4